Calculated bond strengths of C#CC1CCC(SC)C1 (gas phase, 298.15 K, machine-learned potential, ±0.5 kcal/mol)

bond: radicals formed | bond dissociation enthalpy (kcal/mol)
C-S: C#CC1C[CH]CC1 + C[S] | 69.6
C-S: C#CC1CCC([S])C1 + methyl radical, [CH3] | 74.0
C-H: C#C[C]1CCC(SC)C1 + hydrogen atom, [H] | 84.7
C-H: C#CC1CC[C](SC)C1 + hydrogen atom, [H] | 90.0
C-H: C#CC1CCC(S[CH2])C1 + hydrogen atom, [H] | 93.5
C-H: C#CC1C[CH]C(SC)C1 + hydrogen atom, [H] | 96.1
C-H: C#CC1[CH]C(SC)CC1 + hydrogen atom, [H] | 96.7
C-H: C#CC1[CH]CC(SC)C1 + hydrogen atom, [H] | 97.8
C-C: [C]#C + CSC1C[CH]CC1 | 121.6
C-H: [C]#CC1CCC(SC)C1 + hydrogen atom, [H] | 133.1